Electron affinities of radicals, computed (gas phase, 298.15 K, ±2 kJ/mol)

radical	anion	electron affinity (kJ/mol)
[O]B(O)C12CCCCCCC1CNC2	[O-]B(O)C12CCCCCCC1CNC2	302.4
[O]B(O)C1CC2CSCC2C1	[O-]B(O)C1CC2CSCC2C1	304.3